# Geometry and vibrations, calculated (gas phase, Å, at the energy minimum)

## CS[C@H]1C[C@@](Cl)(/C(S)=C(\C)B(O)O)CS1, C8H14BClO2S3

Frequencies (harmonic, cm-1): 21, 46, 48, 59, 72, 86, 140, 154, 173, 188, 197, 215, 228, 262, 279, 287, 306, 310, 340, 365, 384, 426, 472, 498, 517, 539, 591, 628, 654, 678, 690, 699, 741, 770, 817, 872, 882, 910, 933, 978, 981, 999, 1016, 1034, 1049, 1068, 1077, 1108, 1131, 1171, 1208, 1226, 1230, 1258, 1310, 1348, 1360, 1369, 1411, 1433, 1468, 1476, 1482, 1488, 1490, 1520, 1618, 2689, 3041, 3046, 3054, 3061, 3081, 3118, 3123, 3130, 3148, 3171, 3180, 3746, 3856
Zero-point energy: 137.6 kcal/mol
Entropy at 298.15 K (vibrations below 60 cm^-1 counted as 60): 573.9 J/(mol K)
Rotational constants (GHz): 0.813, 0.203, 0.184

29
CS[C@H]1C[C@@](Cl)(/C(S)=C(\C)B(O)O)CS1 C8H14BClO2S3
H 5.3213 1.0487 0.4653
C 4.9931 0.7734 1.4655
C 1.4159 -0.7414 0.1009
H -0.5038 2.0047 0.4801
C 0.1748 0.0607 -0.2916
S 3.7940 -0.5661 1.3939
C -2.5562 1.2929 -0.8148
H -1.6708 1.8117 -1.1623
H 1.1909 -1.2905 1.0171
H 5.8458 0.4097 2.0330
O -4.8383 -0.2393 -0.5834
S -0.9949 -2.4924 -0.0998
C -1.1284 -0.7369 -0.4173
H -0.3572 0.7041 1.6726
C 2.5507 0.2377 0.3707
H -2.8915 1.7402 0.1227
H -0.0785 -2.7690 -1.0360
H 1.7075 -1.4545 -0.6676
B -3.7155 -1.0018 -0.7229
H -5.6287 -0.7801 -0.6456
C 0.0885 1.1505 0.7829
H 4.5688 1.6369 1.9739
H 3.0205 0.5543 -0.5589
S 1.7785 1.7073 1.1364
H -3.3545 1.4628 -1.5331
Cl 0.5446 0.7989 -1.9086
C -2.3485 -0.1959 -0.6354
H -3.0444 -2.7993 -0.9807
O -3.8839 -2.3272 -0.9570

## CS[C@H]1C[C@H](F)CC[C@](C=O)([C@H](C)S)C1, C11H19FOS2

Frequencies (harmonic, cm-1): 48, 60, 71, 88, 97, 112, 155, 163, 184, 218, 226, 237, 246, 268, 292, 303, 325, 333, 372, 374, 384, 448, 460, 468, 518, 614, 670, 701, 738, 763, 809, 822, 865, 874, 890, 905, 934, 963, 975, 982, 990, 1006, 1026, 1061, 1065, 1096, 1122, 1135, 1142, 1173, 1201, 1231, 1247, 1252, 1277, 1303, 1312, 1326, 1349, 1360, 1363, 1387, 1393, 1400, 1406, 1415, 1422, 1426, 1471, 1476, 1485, 1492, 1498, 1504, 1508, 1512, 1778, 2699, 2908, 3025, 3030, 3035, 3043, 3044, 3046, 3047, 3066, 3070, 3091, 3092, 3098, 3102, 3111, 3130, 3130, 3144
Zero-point energy: 179.4 kcal/mol
Entropy at 298.15 K (vibrations below 60 cm^-1 counted as 60): 548.3 J/(mol K)
Rotational constants (GHz): 0.573, 0.378, 0.293

34
CS[C@H]1C[C@H](F)CC[C@](C=O)([C@H](C)S)C1 C11H19FOS2
C 1.2149 1.8164 1.4290
H 0.2839 1.4961 -1.1506
C -1.0288 0.9405 0.4893
H 3.3567 -1.7329 0.0484
H -0.7787 -2.3984 -1.0617
C -0.6704 -0.5111 0.8184
H -2.2149 -0.1542 -1.6856
H -0.5538 2.9591 1.0311
H 1.6435 2.6054 2.0428
H 0.8735 -2.3843 -1.6565
C -0.7793 1.3232 -0.9860
C -1.2847 0.3129 -2.0178
H -0.4805 -0.5788 1.8914
H -1.5094 0.8420 -2.9441
C 0.0787 -1.7516 -1.2606
H -2.8156 2.2241 0.7832
C 2.8175 -2.6547 0.2584
H 2.6270 -3.1910 -0.6682
C -0.2872 -0.7768 -2.3611
H -1.5494 -1.1311 0.6370
S 1.3002 -2.3056 1.1619
F 0.8958 -0.1541 -2.7907
H 1.2710 -0.3413 -0.1574
O -3.3664 0.2998 0.6239
H 1.5048 0.8577 1.8607
H -1.2672 2.2862 -1.1639
S -0.9767 1.9804 3.0922
H 1.6454 1.8884 0.4301
H 3.4267 -3.2816 0.9050
H -0.4124 0.8383 3.5023
C -0.3001 1.9584 1.3946
H -0.6558 -1.3405 -3.2195
C -2.5252 1.1611 0.6752
C 0.5169 -1.1021 0.0485

## CS[C@H]1C[C@H](F)CC[C@@](C=O)([C@H](C)S)C1, C11H19FOS2

Frequencies (harmonic, cm-1): 46, 62, 75, 86, 96, 113, 130, 160, 167, 201, 227, 242, 255, 268, 288, 297, 313, 327, 356, 360, 390, 432, 445, 476, 517, 612, 669, 684, 739, 760, 806, 839, 863, 882, 890, 912, 930, 956, 966, 976, 991, 1002, 1052, 1054, 1074, 1100, 1118, 1128, 1150, 1177, 1215, 1217, 1239, 1250, 1292, 1308, 1311, 1334, 1351, 1366, 1373, 1388, 1391, 1403, 1412, 1416, 1422, 1428, 1467, 1475, 1481, 1482, 1494, 1497, 1499, 1510, 1775, 2696, 2895, 3024, 3029, 3032, 3037, 3041, 3050, 3050, 3062, 3064, 3074, 3091, 3109, 3112, 3117, 3135, 3143, 3147
Zero-point energy: 179.2 kcal/mol
Entropy at 298.15 K (vibrations below 60 cm^-1 counted as 60): 551.6 J/(mol K)
Rotational constants (GHz): 0.553, 0.394, 0.303

34
CS[C@H]1C[C@H](F)CC[C@@](C=O)([C@H](C)S)C1 C11H19FOS2
H 3.2956 -0.1665 -1.2215
H -2.8825 -0.7938 1.6304
O -0.7961 0.8914 2.3207
C 0.6857 -2.3463 -0.5300
H -1.9887 -1.8290 2.7571
C 0.2698 0.9631 0.1365
F 2.7046 -1.9605 0.6322
H 0.5171 3.0615 -0.2147
C -2.6090 -1.8193 1.8642
H 1.7178 -0.1892 -1.9747
H -2.1985 1.9558 -1.0665
C -1.5623 2.6568 -0.5278
H -1.6565 0.0694 0.0878
H 0.7801 2.0867 1.9758
C 1.7839 0.6646 0.0259
C 2.2364 -0.3438 -1.0294
H -1.8886 2.6750 0.5129
H 2.2994 1.6097 -0.1573
H 2.6586 -2.4173 -1.3117
C -0.0954 2.2602 -0.6405
H 2.1523 0.3061 0.9904
H 0.1252 -1.4500 1.3490
C -0.6537 -0.1927 -0.2438
C -0.2873 -1.5600 0.3442
S 0.4313 2.2712 -2.3849
C 2.0912 -1.7952 -0.6172
H -1.7119 3.6438 -0.9589
H -0.6961 -0.2879 -1.3323
H -0.5531 1.4906 -2.8469
H -3.5109 -2.3999 2.0430
H 0.2820 -2.4048 -1.5452
S -1.7589 -2.6181 0.4937
H 0.7601 -3.3681 -0.1557
C 0.0583 1.3364 1.5952

## CS[C@H]1C[C@@H](F)CC[C@](C=O)([C@@H](C)S)C1, C11H19FOS2

Frequencies (harmonic, cm-1): 29, 60, 78, 85, 97, 109, 158, 166, 168, 197, 208, 229, 246, 252, 282, 305, 306, 334, 354, 377, 393, 401, 455, 473, 520, 569, 612, 697, 734, 763, 807, 833, 859, 878, 895, 930, 953, 962, 977, 987, 1004, 1039, 1051, 1063, 1083, 1107, 1114, 1132, 1154, 1170, 1204, 1218, 1241, 1266, 1288, 1305, 1312, 1332, 1344, 1359, 1364, 1367, 1388, 1403, 1415, 1420, 1424, 1432, 1475, 1479, 1489, 1490, 1496, 1498, 1507, 1509, 1780, 2699, 2889, 3016, 3026, 3029, 3035, 3040, 3041, 3044, 3047, 3057, 3088, 3096, 3097, 3108, 3116, 3125, 3137, 3144
Zero-point energy: 179.1 kcal/mol
Entropy at 298.15 K (vibrations below 60 cm^-1 counted as 60): 553.1 J/(mol K)
Rotational constants (GHz): 0.544, 0.352, 0.285

34
CS[C@H]1C[C@@H](F)CC[C@](C=O)([C@@H](C)S)C1 C11H19FOS2
C 0.1949 0.2312 -0.9469
S 2.8476 0.4339 -1.1008
H 1.2028 -0.8186 2.4957
C -1.1940 0.0401 -0.3170
O -1.3986 2.4680 -0.2392
C -1.8614 1.3766 -0.0245
H 5.0870 -0.1502 -0.6539
H -0.7714 -2.2228 -2.4571
C 4.1554 -0.3135 -0.1174
H 2.4202 1.1100 1.5436
C -0.7653 0.0027 2.2570
H 1.5159 -1.0077 0.2168
H 4.2340 0.1513 0.8634
C -1.2343 -0.7477 1.0085
H -2.5474 1.1450 -2.4971
F 0.9856 0.8676 3.5491
S -1.7925 -2.4063 -1.6119
H 0.3099 -0.4723 -1.7714
C 1.4005 0.8928 1.2269
H -1.3290 0.0849 -3.1994
H -3.0294 -0.3674 -3.2811
C 1.4157 0.0495 -0.0479
H 0.2337 1.2344 -1.3775
H -2.8718 1.2765 0.4213
C -2.2729 0.1013 -2.6564
H -3.1432 -0.6803 -0.8631
H -1.1088 -0.5377 3.1396
H -2.2725 -1.0469 1.1754
H 0.9082 1.8490 1.0405
C -2.1560 -0.6435 -1.3333
C 0.7326 0.1617 2.3716
H 3.9919 -1.3840 -0.0086
H -0.6778 -1.6771 0.8853
H -1.2094 0.9995 2.3098